Calculated positions (pm), relaxed molecules. Atoms in the order of the SMILES, hydrogens last

Positions:
C1 -234.2 192.8 -206.4
C2 -163.5 133.8 -109.3
C3 -69.1 26.8 -136.8
C4 8.0 -39.3 -48.5
C5 110.5 -140.6 -93.2
C6 252.1 -84.4 -108.8
O7 318.9 -62.2 13.1
C8 2.0 -11.8 98.1
O9 97.3 28.2 162.3
S10 -151.7 -52.2 172.9
C11 -111.0 -12.7 343.6
H12 -224.0 162.1 -309.6
H13 -303.5 272.8 -184.6
H14 -175.7 166.5 -6.9
H15 -57.3 0.9 -241.6
H16 114.0 -224.7 -23.8
H17 78.6 -179.1 -190.3
H18 312.1 -157.3 -163.1
H19 247.5 7.0 -168.9
H20 261.0 -10.0 70.2
H21 -196.4 -42.8 403.6
H22 -22.4 -67.6 373.7
H23 -93.2 93.9 354.3

Bonds of each atom but hydrogen, with their lengths:
C1: C2 133.8, H12 108.2, H13 108.1
C2: C1 133.8, C3 145.3, H14 108.2
C3: C2 145.3, C4 134.6, H15 108.6
C4: C3 134.6, C5 150.9, C8 149.3
C5: C4 150.9, C6 153.1, H16 109.1, H17 109.2
C6: C5 153.1, O7 140.8, H18 108.9, H19 109.5
O7: C6 140.8, H20 96.6
C8: C4 149.3, O9 121.7, S10 175.6
O9: C8 121.7
S10: C8 175.6, C11 179.9
C11: S10 179.9, H21 108.6, H22 108.5, H23 108.6

Double bonds: C1=C2, C3=C4, C8=O9

C3=C4 Z: C2 and C8 on the same side

SMILES: C=C/C=C(/CCO)C(=O)SC

---

Positions:
O1 -218.7 -223.7 371.1
C2 -173.8 -136.6 302.5
O3 -185.3 -5.2 329.0
C4 -128.9 70.7 220.0
C5 -126.3 -24.9 100.3
C6 -28.8 13.0 -7.8
C7 42.0 -85.1 -77.1
C8 131.8 -50.1 -177.1
C9 151.5 83.7 -208.5
C10 245.6 121.6 -318.9
F11 301.2 241.5 -298.2
F12 183.0 128.1 -437.3
F13 345.0 33.3 -332.5
C14 80.9 182.7 -141.2
C15 -8.9 147.0 -41.4
C16 -98.8 -156.0 172.0
O17 -142.4 -270.3 104.1
H18 -28.3 102.4 247.8
H19 -191.9 157.9 205.9
H20 -227.2 -31.7 58.5
H21 26.2 -189.5 -53.5
H22 186.8 -126.6 -229.9
H23 96.4 286.7 -165.8
H24 -63.2 224.8 10.6
H25 8.2 -162.5 196.1
H26 -175.9 -331.1 171.0

Bonds of each atom but hydrogen, with their lengths:
O1: C2 119.6
C2: O1 119.6, O3 134.5, C16 151.8
O3: C2 134.5, C4 144.3
C4: O3 144.3, C5 153.2, H18 109.1, H19 108.5
C5: C4 153.2, C6 150.4, C16 151.9, H20 109.4
C6: C5 150.4, C7 139.4, C15 139.6
C7: C6 139.4, C8 138.9, H21 108.2
C8: C7 138.9, C9 138.8, H22 108.0
C9: C8 138.8, C10 149.9, C14 139.0
C10: C9 149.9, F11 133.8, F12 134.1, F13 133.6
F11: C10 133.8
F12: C10 134.1
F13: C10 133.6
C14: C9 139.0, C15 138.9, H23 108.0
C15: C6 139.6, C14 138.9, H24 108.2
C16: C2 151.8, C5 151.9, O17 139.9, H25 109.9
O17: C16 139.9, H26 96.4

Double bond: O1=C2
Aromatic bonds: C6:C7, C6:C15, C7:C8, C8:C9, C9:C14, C14:C15

C5 [C@@H]: H20, C6, C16 clockwise seen from C4

SMILES: O=C1OC[C@@H](c2ccc(C(F)(F)F)cc2)[C@@H]1O

---

Positions:
C1 142.6 238.7 -276.1
S2 -16.9 188.6 -222.5
O3 -96.5 156.4 -336.4
O4 -65.3 282.9 -126.0
N5 23.4 42.5 -149.4
C6 -23.7 25.9 -31.5
C7 -0.4 -98.1 40.3
C8 -51.1 -117.4 162.6
C9 -26.2 -245.3 235.1
N10 -86.0 -253.7 356.7
O11 43.3 -333.8 189.2
H12 182.6 161.7 -341.4
H13 128.3 331.9 -330.3
H14 205.9 254.2 -189.3
H15 -81.8 104.1 17.7
H16 58.7 -175.5 -6.8
H17 -110.9 -40.4 210.2
H18 -76.9 -339.4 408.3
H19 -149.3 -183.5 389.6

Bonds of each atom but hydrogen, with their lengths:
C1: S2 175.6, H12 108.6, H13 108.8, H14 108.5
S2: C1 175.6, O3 142.6, O4 143.3, N5 168.3
O3: S2 142.6
O4: S2 143.3
N5: S2 168.3, C6 128.0
C6: N5 128.0, C7 145.2, H15 109.1
C7: C6 145.2, C8 133.8, H16 108.2
C8: C7 133.8, C9 149.1, H17 108.5
C9: C8 149.1, N10 135.8, O11 121.5
N10: C9 135.8, H18 100.4, H19 100.1
O11: C9 121.5

Double bonds: S2=O3, S2=O4, N5=C6, C7=C8, C9=O11

N5=C6 E: S2 and C7 on opposite sides
C7=C8 E: C6 and C9 on opposite sides

SMILES: CS(=O)(=O)/N=C/C=C/C(N)=O

---

Positions:
C1 -51.5 161.9 310.1
C2 46.6 72.2 303.8
C3 67.5 -18.1 187.8
Br4 58.8 -206.8 257.5
O5 -25.8 2.3 90.2
C6 2.5 -65.1 -31.9
C7 -105.5 -27.2 -127.6
C8 -92.8 -13.2 -259.4
C9 36.4 -31.2 -332.4
F10 120.6 71.4 -312.3
F11 15.9 -39.9 -464.0
F12 101.7 -142.1 -294.7
H13 -62.1 225.6 396.7
H14 -122.5 173.0 229.6
H15 117.7 60.4 384.3
H16 169.4 -14.4 149.3
H17 1.6 -173.1 -14.4
H18 101.7 -36.9 -67.7
H19 -202.8 -11.9 -82.8
H20 -177.2 13.0 -321.5

Bonds of each atom but hydrogen, with their lengths:
C1: C2 133.1, H13 108.0, H14 107.9
C2: C1 133.1, C3 148.5, H15 108.0
C3: C2 148.5, Br4 201.3, O5 136.6, H16 109.0
Br4: C3 201.3
O5: C3 136.6, C6 142.3
C6: O5 142.3, C7 149.2, H17 109.4, H18 109.2
C7: C6 149.2, C8 133.1, H19 108.2
C8: C7 133.1, C9 149.5, H20 108.0
C9: C8 149.5, F10 134.2, F11 133.5, F12 134.1
F10: C9 134.2
F11: C9 133.5
F12: C9 134.1

Double bonds: C1=C2, C7=C8

C3 [C@@H]: H16, Br4, O5 clockwise seen from C2
C7=C8 Z: C6 and C9 on the same side

SMILES: C=C[C@@H](Br)OC/C=C\C(F)(F)F